Calculated conformers (gas phase, atoms numbered as in the SMILES, hydrogens last, ±0.1 kcal/mol):

CCCC(=O)/C=C/c1ccncc1:

conformer	shape	ΔE (kcal/mol)
1	C1-C2-C3-C4 -180°; C2-C3-C4-O5 -1°; C3-C4-C6-C7 -179°; C6-C7-C8-C9 -4°	0.00
2	C1-C2-C3-C4 -72°; C2-C3-C4-O5 -7°; C3-C4-C6-C7 179°; C6-C7-C8-C9 5°	0.03
3	C1-C2-C3-C4 -180°; C2-C3-C4-O5 -2°; C3-C4-C6-C7 0°; C6-C7-C8-C9 -4°	0.05
4	C1-C2-C3-C4 71°; C2-C3-C4-O5 12°; C3-C4-C6-C7 1°; C6-C7-C8-C9 -174°	0.16
5	C1-C2-C3-C4 180°; C2-C3-C4-O5 -95°; C3-C4-C6-C7 3°; C6-C7-C8-C9 173°	0.70

C#CCOC(=O)NCC=O:

conformer	shape	ΔE (kcal/mol)
1	C2-C3-O4-C5 83°; C3-O4-C5-O6 6°; O4-C5-N7-C8 180°; C5-N7-C8-C9 -178°; N7-C8-C9-O10 0°	0.00
2	C2-C3-O4-C5 -180°; C3-O4-C5-O6 0°; O4-C5-N7-C8 180°; C5-N7-C8-C9 -179°; N7-C8-C9-O10 0°	0.05
3	C2-C3-O4-C5 -179°; C3-O4-C5-O6 1°; O4-C5-N7-C8 166°; C5-N7-C8-C9 -93°; N7-C8-C9-O10 -4°	1.02
4	C2-C3-O4-C5 180°; C3-O4-C5-O6 0°; O4-C5-N7-C8 0°; C5-N7-C8-C9 -180°; N7-C8-C9-O10 0°	1.31
5	C2-C3-O4-C5 -87°; C3-O4-C5-O6 -5°; O4-C5-N7-C8 -4°; C5-N7-C8-C9 -178°; N7-C8-C9-O10 0°	1.59

COC(=O)CC=C=Cc1ccccc1:

conformer	shape	ΔE (kcal/mol)
1	C1-O2-C3-O4 0°; O2-C3-C5-C6 176°; C3-C5-C6-C7 -124°; C7-C8-C9-C10 2°	0.00
2	C1-O2-C3-O4 0°; O2-C3-C5-C6 -180°; C3-C5-C6-C7 -121°; C7-C8-C9-C10 -176°	0.01
3	C1-O2-C3-O4 0°; O2-C3-C5-C6 177°; C3-C5-C6-C7 -115°; C7-C8-C9-C10 -179°	0.02
4	C1-O2-C3-O4 1°; O2-C3-C5-C6 -166°; C3-C5-C6-C7 132°; C7-C8-C9-C10 -179°	0.24

C=CCN[C@H](C(=O)O)c1ccncc1:

conformer	shape	ΔE (kcal/mol)
1	C1-C2-C3-N4 -125°; C2-C3-N4-C5 68°; C3-N4-C5-C6 173°; N4-C5-C6-O7 -32°; C5-C6-O8-H22 176°	0.00
2	C1-C2-C3-N4 122°; C2-C3-N4-C5 -73°; C3-N4-C5-C6 -65°; N4-C5-C6-O7 -28°; C5-C6-O8-H22 176°	0.45
3	C1-C2-C3-N4 122°; C2-C3-N4-C5 177°; C3-N4-C5-C6 174°; N4-C5-C6-O7 -33°; C5-C6-O8-H22 176°	0.78
4	C1-C2-C3-N4 -121°; C2-C3-N4-C5 180°; C3-N4-C5-C6 -63°; N4-C5-C6-O7 -29°; C5-C6-O8-H22 176°	0.80
5	C1-C2-C3-N4 -124°; C2-C3-N4-C5 70°; C3-N4-C5-C6 -157°; N4-C5-C6-O7 -162°; C5-C6-O8-H22 -5°; hydrogen bond O8-H···N4 1.92 Å	0.84

CN(CCc1cncnc1S)c1cccc(N(N)CCO)c1O:

conformer	shape	ΔE (kcal/mol)
1	C1-N2-C3-C4 -96°; N2-C3-C4-C5 62°; C3-C4-C5-C6 82°; N9-C10-S11-H33 3°; C1-N2-C12-C13 -84°	0.00
2	C1-N2-C3-C4 -122°; N2-C3-C4-C5 40°; C3-C4-C5-C6 -109°; N9-C10-S11-H33 -1°; C1-N2-C12-C13 -151°	1.19
3	C1-N2-C3-C4 -85°; N2-C3-C4-C5 -67°; C3-C4-C5-C6 -84°; N9-C10-S11-H33 -5°; C1-N2-C12-C13 -86°	1.79
4	C1-N2-C3-C4 -174°; N2-C3-C4-C5 178°; C3-C4-C5-C6 -1°; N9-C10-S11-H33 179°; C1-N2-C12-C13 -62°	3.96
5	C1-N2-C3-C4 72°; N2-C3-C4-C5 -177°; C3-C4-C5-C6 -95°; N9-C10-S11-H33 -1°; C1-N2-C12-C13 114°; hydrogen bond N18-H···O21 2.08 Å	4.06

CC(=O)N1Cc2cc3ccccc3nc2S[C@H]1O:

conformer	shape	ΔE (kcal/mol)
1	C1-C2-N4-C5 22°; S16-C17-O18-H30 77°; hydrogen bond O18-H···O3 1.82 Å	0.00
2	C1-C2-N4-C5 172°; S16-C17-O18-H30 -19°	0.41
3	C1-C2-N4-C5 16°; S16-C17-O18-H30 -162°	1.23
4	C1-C2-N4-C5 -179°; S16-C17-O18-H30 -43°	1.55
5	C1-C2-N4-C5 169°; S16-C17-O18-H30 -172°	1.57